Geometry, calculated (gas phase, Å, at the energy minimum):

23
C9H11NO2
N 2.626 1.928 0.270
H 1.208 -1.204 -2.059
H 3.066 0.240 -1.077
C 0.234 0.377 0.763
H 3.630 2.008 0.370
H 0.560 1.155 1.439
C -0.562 -1.649 -0.955
H 0.327 2.464 -0.718
C 1.023 0.075 -0.339
H -3.660 -0.734 1.367
H 2.921 2.627 -1.779
H -0.887 -2.445 -1.610
H -1.539 -0.058 1.884
O -2.482 -2.070 0.303
C -1.351 -1.331 0.154
C 2.262 0.831 -0.654
H -4.147 -2.443 1.357
H -2.771 -1.922 2.353
C -0.952 -0.316 1.016
C 2.191 2.254 -1.075
C 0.606 -0.951 -1.195
O 1.000 2.928 -1.227
C -3.303 -1.765 1.413
SMILES: COc1ccc([C@@H]2N[C@@H]2O)cc1

23
C9H11NO2
H -2.291 -3.539 -0.569
C -1.630 -0.069 1.270
C 0.101 0.893 -0.121
H -2.776 -4.245 0.987
C 0.928 2.067 -0.498
H -1.022 1.974 1.359
H -2.382 0.019 2.041
O 2.962 3.305 -0.014
O -2.237 -2.318 1.108
N 1.809 1.930 -1.686
H 3.886 3.289 -0.271
C -1.440 -1.310 0.659
H 1.853 2.826 -2.158
C -0.487 -1.447 -0.345
H -1.057 -3.960 0.643
H 1.005 -0.440 -1.519
C -0.866 1.016 0.881
C -2.070 -3.582 0.499
C 2.393 2.085 -0.362
H 2.907 1.208 0.013
H -0.329 -2.394 -0.839
C 0.275 -0.343 -0.727
H 0.466 3.036 -0.351
SMILES: COc1ccc([C@@H]2N[C@H]2O)cc1